Relaxed molecules: calculated positions (Å); atoms in no particular order

atom  x (Å)   y (Å)   z (Å)
C1    -0.254  -1.980  0.172
C2    1.939   -1.062  0.118
O3    -1.869  -0.016  -2.217
C4    2.147   -1.621  1.373
H5    0.840   1.446   0.210
H6    -0.492  3.241   1.213
C7    -1.311  2.537   1.282
C8    -0.614  1.599   -1.021
O9    -0.907  1.159   1.384
H10   0.154   -1.436  -2.577
H11   -0.936  2.374   -1.719
H12   -2.529  1.213   0.007
C13   0.411   -0.653  -1.865
H14   -2.137  2.810   1.923
H15   -1.230  -2.149  -0.264
H16   1.275   -0.095  -2.221
H17   2.725   -0.494  -0.362
C18   -0.783  0.269   -1.765
C19   -1.537  1.609   0.182
C20   0.711   -1.244  -0.509
H21   3.098   -1.495  1.874
C22   0.050   -2.494  1.426
O23   0.710   1.872   -0.648
H24   -0.690  -3.065  1.972
N25   1.227   -2.328  2.033

SMILES: O=C(Cc1ccncc1)[C@H](O)[C@@H]1CO1

atom  x (Å)   y (Å)   z (Å)
H1    3.027   -0.087  -1.579
H2    -3.092  0.837   1.568
H3    2.695   -1.799  -1.954
H4    -0.773  -1.623  0.843
F5    -1.376  1.799   1.873
H6    1.397   -0.577  -2.137
C7    2.275   -0.872  -1.568
C8    -1.531  0.068   0.277
O9    0.721   -2.225  0.065
H10   1.760   1.161   0.302
O11   -0.167  1.079   -1.404
C12   -2.236  1.199   1.004
H13   -2.160  -0.226  -0.567
H14   0.812   0.337   1.585
F15   -2.637  2.143   0.126
O16   -1.366  -0.949  1.222
C17   1.038   0.376   0.522
C18   -0.212  0.573   -0.308
S19   1.824   -1.217  0.128

SMILES: C[S@](=O)CC(=O)[C@@H](O)C(F)F